## Calculated vibrations (gas phase, harmonic)

### NC(=O)CSSCCO, C4H9NO2S2

Vibrational wavenumbers, cm⁻¹: 62, 81, 96, 126, 162, 197, 199, 261, 298, 418, 453, 476, 502, 520, 535, 591, 646, 671, 802, 834, 884, 916, 971, 1035, 1101, 1105, 1181, 1198, 1245, 1276, 1326, 1384, 1406, 1450, 1457, 1478, 1512, 1647, 1752, 3014, 3051, 3073, 3077, 3112, 3138, 3582, 3710, 3738
Zero-point energy: 88.3 kcal/mol
Entropy at 298.15 K (vibrations below 60 cm^-1 counted as 60): 429.3 J/(mol K)
Rotational constants (GHz): 1.313, 1.174, 0.809

### CS[C@@H](NC(=O)c1ccccc1)C(C)C, C12H17NOS

Vibrational wavenumbers, cm⁻¹: 19, 32, 49, 62, 83, 98, 138, 159, 168, 222, 234, 245, 258, 281, 318, 342, 403, 410, 417, 422, 504, 522, 611, 625, 668, 700, 716, 740, 783, 810, 843, 862, 906, 933, 946, 970, 978, 980, 996, 1000, 1013, 1017, 1039, 1052, 1101, 1131, 1146, 1175, 1179, 1201, 1220, 1253, 1290, 1329, 1348, 1352, 1354, 1363, 1386, 1408, 1425, 1474, 1480, 1489, 1491, 1501, 1510, 1515, 1518, 1544, 1629, 1652, 1728, 3030, 3035, 3043, 3045, 3093, 3102, 3112, 3117, 3120, 3134, 3149, 3177, 3186, 3197, 3207, 3215, 3634
Zero-point energy: 169.2 kcal/mol
Entropy at 298.15 K (vibrations below 60 cm^-1 counted as 60): 538.6 J/(mol K)
Rotational constants (GHz): 0.885, 0.295, 0.272

### O=C(C[C@@H]1CCC[C@@H]2CCCN[C@H]2CC1)c1ccnnc1, C17H25N3O

Vibrational wavenumbers, cm⁻¹: 15, 23, 40, 49, 63, 99, 134, 151, 161, 202, 218, 231, 250, 282, 300, 337, 359, 371, 373, 392, 415, 431, 449, 468, 476, 502, 549, 564, 610, 627, 671, 695, 754, 763, 770, 778, 783, 832, 856, 865, 883, 892, 908, 920, 942, 953, 954, 988, 1001, 1004, 1010, 1014, 1036, 1055, 1064, 1072, 1074, 1088, 1109, 1118, 1123, 1141, 1150, 1158, 1163, 1165, 1169, 1214, 1226, 1231, 1250, 1256, 1285, 1289, 1290, 1303, 1312, 1323, 1328, 1336, 1354, 1355, 1363, 1368, 1375, 1386, 1389, 1394, 1400, 1404, 1409, 1413, 1423, 1479, 1483, 1487, 1491, 1494, 1494, 1498, 1504, 1505, 1510, 1525, 1591, 1625, 1746, 2935, 2956, 3007, 3009, 3014, 3019, 3026, 3030, 3034, 3040, 3045, 3053, 3058, 3058, 3069, 3070, 3076, 3086, 3093, 3104, 3110, 3194, 3197, 3216, 3516
Zero-point energy: 254.7 kcal/mol
Entropy at 298.15 K (vibrations below 60 cm^-1 counted as 60): 582.1 J/(mol K)
Rotational constants (GHz): 0.829, 0.129, 0.128

### O=C(C[C@@H]1CCC[C@H]2CCCN[C@H]2CC1)c1ccnnc1, C17H25N3O

Vibrational wavenumbers, cm⁻¹: 21, 32, 35, 73, 96, 131, 137, 147, 159, 180, 223, 256, 266, 297, 304, 317, 348, 369, 372, 394, 403, 417, 445, 461, 513, 530, 555, 584, 600, 654, 663, 694, 751, 762, 773, 776, 823, 830, 848, 865, 871, 887, 897, 914, 929, 940, 954, 959, 977, 1003, 1012, 1014, 1024, 1040, 1063, 1070, 1080, 1085, 1100, 1109, 1110, 1131, 1137, 1147, 1156, 1159, 1190, 1194, 1216, 1223, 1241, 1258, 1264, 1284, 1294, 1312, 1312, 1318, 1337, 1343, 1358, 1366, 1369, 1374, 1375, 1376, 1385, 1392, 1402, 1403, 1411, 1418, 1422, 1454, 1479, 1483, 1485, 1489, 1491, 1497, 1497, 1503, 1504, 1530, 1593, 1626, 1752, 2994, 3008, 3012, 3018, 3021, 3022, 3026, 3028, 3034, 3036, 3041, 3044, 3056, 3058, 3066, 3074, 3078, 3080, 3086, 3088, 3102, 3196, 3199, 3216, 3509
Zero-point energy: 254.7 kcal/mol
Entropy at 298.15 K (vibrations below 60 cm^-1 counted as 60): 575.2 J/(mol K)
Rotational constants (GHz): 0.933, 0.114, 0.108

### c1ccc([C@@H]2COCO2)cc1, C9H10O2

Vibrational wavenumbers, cm⁻¹: 32, 54, 111, 197, 271, 301, 347, 410, 527, 593, 626, 657, 710, 738, 768, 848, 860, 929, 944, 989, 993, 998, 1007, 1019, 1049, 1064, 1094, 1127, 1138, 1173, 1186, 1195, 1215, 1245, 1278, 1316, 1323, 1348, 1366, 1399, 1429, 1490, 1511, 1534, 1556, 1636, 1656, 2990, 3014, 3036, 3118, 3147, 3170, 3182, 3192, 3200, 3209
Zero-point energy: 109.4 kcal/mol
Entropy at 298.15 K (vibrations below 60 cm^-1 counted as 60): 396.3 J/(mol K)
Rotational constants (GHz): 3.135, 0.661, 0.605

### C[C@@H]1C[C@@](CN)(B(O)O)NC[C@@]1(/C=N/[C@H]1CCNCO1)B(O)O, C12H26B2N4O5

Vibrational wavenumbers, cm⁻¹: 17, 33, 40, 44, 51, 74, 88, 109, 116, 119, 140, 149, 162, 212, 228, 239, 247, 266, 270, 281, 302, 316, 328, 346, 367, 383, 402, 412, 433, 454, 474, 481, 510, 528, 529, 533, 544, 567, 576, 590, 614, 655, 681, 686, 699, 737, 798, 829, 862, 877, 886, 892, 922, 930, 932, 948, 968, 983, 992, 1004, 1012, 1016, 1029, 1032, 1048, 1070, 1089, 1095, 1098, 1102, 1125, 1136, 1141, 1152, 1162, 1166, 1178, 1186, 1197, 1216, 1233, 1240, 1254, 1272, 1307, 1312, 1316, 1333, 1337, 1354, 1360, 1365, 1376, 1387, 1395, 1397, 1412, 1419, 1422, 1423, 1426, 1442, 1446, 1473, 1476, 1485, 1503, 1504, 1510, 1511, 1515, 1517, 1524, 1633, 1702, 2900, 2915, 2941, 2964, 2993, 2996, 3002, 3031, 3043, 3050, 3056, 3060, 3081, 3097, 3104, 3114, 3116, 3122, 3476, 3493, 3502, 3541, 3592, 3848, 3849, 3881
Zero-point energy: 263.7 kcal/mol
Entropy at 298.15 K (vibrations below 60 cm^-1 counted as 60): 671.8 J/(mol K)
Rotational constants (GHz): 0.423, 0.145, 0.125